Computed reaction enthalpies from bond strengths (gas phase, 298.15 K, bond dissociation enthalpies in kcal/mol, ±0.5 kcal/mol):

C=C(C)C(O)Cl + BrBr -> OC(Cl)Br + C=C(C)Br
Broken: C-C in C=C(C)C(O)Cl 95.8, Br-Br in BrBr 46.0
Formed: C-Br in OC(Cl)Br 64.2, C-Br in C=C(C)Br 79.0
ΔH = 141.8 - 143.2 = -1.4 kcal/mol

CC(=O)NC(O)Cl + CCl -> CNC(C)=O + OC(Cl)Cl
Broken: N-C in CC(=O)NC(O)Cl 96.4, C-Cl in CCl 83.6
Formed: N-C in CNC(C)=O 94.3, C-Cl in OC(Cl)Cl 79.2
ΔH = 180.0 - 173.5 = 6.5 kcal/mol